## Calculated bond lengths and angles (gas phase, atoms numbered as in the SMILES, hydrogens last)

### CO[C@@]1(B(O)O)O[C@@]2(OC)SCC[C@@H]2S1

bond,length (Å)
C1-O2,1.424
O2-C3,1.379
C3-B4,1.614
B4-O5,1.350
B4-O6,1.349
C3-O7,1.454
O7-C8,1.389
C8-O9,1.402
O9-C10,1.429
C8-S11,1.821
S11-C12,1.849
C12-C13,1.551
C13-C14,1.510
C14-S15,1.796
S15-C3,1.881
C14-C8,1.517

angle,value (degrees)
C1-O2-C3,116.5
O2-C3-B4,107.7
O2-C3-O7,108.0
O2-C3-S15,114.1
B4-C3-O7,110.4
B4-C3-S15,109.8
O7-C3-S15,106.9
C3-B4-O5,119.5
C3-B4-O6,120.8
O5-B4-O6,119.7
C3-O7-C8,111.4
O7-C8-O9,111.3
O7-C8-S11,114.7
O7-C8-C14,107.4

### CO[C@@]1(B(O)O)O[C@@]2(OC)SCC[C@H]2S1

bond,length (Å)
C1-O2,1.428
O2-C3,1.379
C3-B4,1.609
B4-O5,1.349
B4-O6,1.353
C3-O7,1.426
O7-C8,1.399
C8-O9,1.402
O9-C10,1.428
C8-S11,1.832
S11-C12,1.810
C12-C13,1.519
C13-C14,1.527
C14-S15,1.806
S15-C3,1.860
C14-C8,1.555

angle,value (degrees)
C1-O2-C3,116.9
O2-C3-B4,108.0
O2-C3-O7,108.8
O2-C3-S15,111.9
B4-C3-O7,115.1
B4-C3-S15,108.8
O7-C3-S15,104.2
C3-B4-O5,122.0
C3-B4-O6,119.0
O5-B4-O6,119.0
C3-O7-C8,115.1
O7-C8-O9,110.6
O7-C8-S11,108.3
O7-C8-C14,111.3

### CO[C@@]1(B(O)O)O[C@]2(OC)SCC[C@@H]2S1

bond,length (Å)
C1-O2,1.420
O2-C3,1.389
C3-B4,1.616
B4-O5,1.345
B4-O6,1.354
C3-O7,1.423
O7-C8,1.400
C8-O9,1.386
O9-C10,1.424
C8-S11,1.845
S11-C12,1.816
C12-C13,1.523
C13-C14,1.520
C14-S15,1.802
S15-C3,1.861
C14-C8,1.541

angle,value (degrees)
C1-O2-C3,117.1
O2-C3-B4,106.4
O2-C3-O7,109.3
O2-C3-S15,112.6
B4-C3-O7,113.6
B4-C3-S15,108.8
O7-C3-S15,106.2
C3-B4-O5,122.5
C3-B4-O6,118.4
O5-B4-O6,119.1
C3-O7-C8,116.5
O7-C8-O9,108.9
O7-C8-S11,113.0
O7-C8-C14,109.9

### CCSc1c(NCc2cnns2)cncc1OC

bond,length (Å)
C1-C2,1.517
C2-S3,1.816
S3-C4,1.764
C4:C5,1.402
C5-N6,1.381
N6-C7,1.443
C7-C8,1.505
C8:C9,1.369
C9:N10,1.364
N10:N11,1.284
N11:S12,1.689
C5:C13,1.404
C13:N14,1.326
N14:C15,1.335
C15:C16,1.394
C16-O17,1.353
O17-C18,1.419
C16:C4,1.400
S12:C8,1.693

angle,value (degrees)
C1-C2-S3,113.6
C2-S3-C4,100.4
S3-C4-C5,120.5
S3-C4-C16,121.3
C5-C4-C16,118.1
C4-C5-N6,120.4
C4-C5-C13,118.0
N6-C5-C13,121.6
C5-N6-C7,121.6
N6-C7-C8,114.8
C7-C8-C9,128.5
C7-C8-S12,124.5
C9-C8-S12,107.0
C8-C9-N10,114.8